Geometry and vibrations, calculated (gas phase, Å, at the energy minimum)

COC(=O)c1cccnc1C1CC1, C10H11NO2

24
COC(=O)c1cccnc1C1CC1 C10H11NO2
C 0.481 1.715 -0.256
H -1.583 -1.736 -3.394
H -2.025 -3.331 -2.722
N 1.154 0.574 1.726
H 2.540 2.206 0.379
C 0.453 0.499 0.585
C -1.048 -0.793 -1.011
C -0.149 -1.783 1.079
H -0.053 3.854 -0.023
H -0.659 -2.695 0.810
C 0.514 3.059 0.437
H 1.770 -0.357 3.444
O -1.196 -2.077 -1.384
C -2.011 -2.261 -2.545
O -1.550 0.120 -1.621
H 2.022 3.006 -1.189
C -0.229 -0.680 0.227
H 0.639 -2.519 2.943
H -3.015 -1.886 -2.366
C 0.568 -1.689 2.257
H 0.517 3.033 1.516
H -0.074 1.666 -1.174
C 1.199 -0.483 2.533
C 1.737 2.558 -0.250

Harmonic vibrations (cm^-1): 35, 59, 90, 130, 161, 168, 200, 233, 299, 344, 358, 377, 436, 534, 560, 599, 670, 754, 778, 788, 806, 836, 844, 850, 918, 932, 983, 999, 1005, 1051, 1064, 1089, 1106, 1112, 1143, 1162, 1186, 1200, 1214, 1224, 1238, 1262, 1304, 1318, 1410, 1458, 1476, 1481, 1488, 1496, 1505, 1509, 1614, 1635, 1778, 3066, 3149, 3150, 3152, 3171, 3180, 3209, 3225, 3243, 3251, 3264
Zero-point energy: 122.0 kcal/mol
Entropy at 298.15 K (vibrations below 60 cm^-1 counted as 60): 449.9 J/(mol K)
Rotational constants (GHz): 1.163, 0.656, 0.440

COC(=O)c1cccnc1CO, C8H9NO3

21
COC(=O)c1cccnc1CO C8H9NO3
O 1.860 2.285 -2.011
C -1.674 -0.171 0.135
C 1.667 1.245 -1.089
O 1.832 -0.823 0.746
H 1.451 -3.219 1.671
C 0.819 -2.625 2.327
H 2.136 1.492 -0.135
H 1.448 -2.034 2.987
H -2.069 -0.924 0.798
C -0.296 -0.021 0.012
C 0.628 -0.888 0.786
N -0.626 1.754 -1.553
C -2.519 0.652 -0.595
C 0.197 0.970 -0.857
H -3.592 0.561 -0.522
C -1.946 1.599 -1.425
H 2.149 0.332 -1.441
H 0.975 2.576 -2.269
H -2.560 2.267 -2.015
H 0.151 -3.260 2.896
O -0.031 -1.769 1.555

Harmonic vibrations (cm^-1): 24, 94, 122, 156, 164, 170, 241, 250, 333, 363, 390, 411, 471, 503, 542, 627, 700, 724, 767, 810, 842, 858, 982, 1002, 1005, 1032, 1092, 1094, 1128, 1164, 1186, 1217, 1232, 1265, 1273, 1287, 1320, 1337, 1449, 1478, 1482, 1494, 1496, 1502, 1509, 1624, 1637, 1781, 3045, 3068, 3075, 3151, 3182, 3182, 3213, 3229, 3698
Zero-point energy: 103.6 kcal/mol
Entropy at 298.15 K (vibrations below 60 cm^-1 counted as 60): 431.7 J/(mol K)
Rotational constants (GHz): 1.447, 0.732, 0.489

COC(=O)c1cccnc1F, C7H6FNO2

17
COC(=O)c1cccnc1F C7H6FNO2
C -2.302 0.847 1.260
O 1.675 -0.651 -0.908
O -0.172 -0.304 -2.129
H -2.101 0.389 -0.844
F 1.597 -0.078 1.629
C 0.402 -0.294 -1.066
C 0.315 0.215 1.466
H 2.321 -0.233 -2.836
C -1.601 0.898 2.454
H 1.825 -1.909 -2.552
C -0.270 0.120 0.198
H -2.086 1.202 3.372
C -1.619 0.452 0.120
N -0.306 0.586 2.558
H -3.348 1.109 1.225
C 2.329 -1.049 -2.119
H 3.341 -1.299 -1.829

Harmonic vibrations (cm^-1): 20, 101, 158, 161, 172, 273, 310, 349, 394, 447, 549, 552, 587, 667, 742, 795, 822, 840, 890, 990, 1005, 1014, 1085, 1113, 1160, 1186, 1226, 1255, 1295, 1305, 1358, 1476, 1480, 1497, 1498, 1507, 1622, 1650, 1771, 3070, 3154, 3188, 3189, 3211, 3225
Zero-point energy: 77.7 kcal/mol
Entropy at 298.15 K (vibrations below 60 cm^-1 counted as 60): 401.5 J/(mol K)
Rotational constants (GHz): 2.292, 0.843, 0.619

COC(=O)c1cccnc1SC, C8H9NO2S

21
COC(=O)c1cccnc1SC C8H9NO2S
N 1.650 -0.541 -1.306
H 1.816 -2.234 -2.445
C -3.109 0.620 2.220
C -0.792 -1.529 -0.439
H 2.918 1.710 -1.911
C -0.331 -0.304 0.030
C -0.029 -2.255 -1.340
O -0.803 1.545 1.454
C -1.136 0.482 0.990
C 0.920 0.163 -0.436
H -3.374 1.586 1.797
H -1.744 -1.899 -0.091
H 3.610 2.637 -0.556
S 1.587 1.694 0.102
C 3.117 1.710 -0.844
H -2.573 0.776 3.152
H -3.993 0.014 2.379
H -0.361 -3.208 -1.722
H 3.744 0.860 -0.593
C 1.182 -1.711 -1.740
O -2.299 -0.118 1.298

Harmonic vibrations (cm^-1): 35, 97, 115, 142, 142, 167, 207, 228, 246, 286, 346, 363, 439, 474, 508, 519, 658, 735, 740, 757, 777, 835, 846, 977, 984, 985, 997, 1001, 1082, 1098, 1159, 1166, 1187, 1223, 1261, 1275, 1322, 1358, 1437, 1465, 1472, 1480, 1486, 1496, 1509, 1598, 1628, 1772, 3058, 3067, 3150, 3153, 3166, 3173, 3181, 3212, 3227
Zero-point energy: 100.7 kcal/mol
Entropy at 298.15 K (vibrations below 60 cm^-1 counted as 60): 447.5 J/(mol K)
Rotational constants (GHz): 1.204, 0.682, 0.438

COC(=O)c1ncccc1C(C)C, C10H13NO2

26
COC(=O)c1ncccc1C(C)C C10H13NO2
H 1.509 -0.697 0.378
C -0.655 0.132 4.002
C 1.203 -0.638 -0.665
C -0.439 0.789 -1.950
H -0.915 0.921 4.698
N -1.981 1.223 0.313
H 0.571 -2.047 -2.182
H 1.782 -2.685 -1.065
H 0.107 -2.502 -0.533
C -1.592 1.552 -2.020
H 2.170 -0.073 -2.536
H 0.377 -0.181 4.140
H 2.551 0.993 -1.181
C -0.601 -0.149 1.697
H -3.235 2.338 -0.867
C 0.894 -2.058 -1.139
H -1.308 -0.728 4.131
C -0.045 0.214 -0.741
C 2.360 -0.042 -1.463
O -0.835 0.698 2.700
H 0.159 0.637 -2.838
H 3.266 -0.619 -1.280
O -0.224 -1.286 1.853
H -1.912 1.997 -2.951
C -2.331 1.744 -0.859
C -0.877 0.469 0.358

Harmonic vibrations (cm^-1): 36, 62, 86, 119, 139, 161, 194, 224, 253, 265, 278, 333, 344, 363, 400, 462, 542, 571, 589, 668, 742, 778, 821, 832, 854, 915, 935, 964, 977, 1002, 1011, 1065, 1096, 1107, 1144, 1166, 1180, 1184, 1219, 1234, 1271, 1304, 1338, 1340, 1386, 1400, 1421, 1468, 1484, 1487, 1493, 1497, 1501, 1506, 1515, 1518, 1615, 1633, 1772, 3029, 3036, 3064, 3086, 3103, 3115, 3117, 3134, 3146, 3177, 3182, 3192, 3209
Zero-point energy: 135.6 kcal/mol
Entropy at 298.15 K (vibrations below 60 cm^-1 counted as 60): 470.0 J/(mol K)
Rotational constants (GHz): 1.030, 0.692, 0.467

COC(=O)c1ncccc1C(N)=O, C8H8N2O3

21
COC(=O)c1ncccc1C(N)=O C8H8N2O3
C 0.242 0.000 -0.489
O 1.450 0.534 1.525
H 0.773 -0.456 -3.662
O -3.048 1.034 0.665
C 1.078 -0.297 0.725
H -0.163 1.465 1.885
C -1.023 0.426 -2.859
N -1.168 1.432 1.845
C 0.237 -0.153 -2.773
H 2.430 -2.993 1.786
C -1.018 0.610 -0.460
C -1.830 1.034 0.742
H 3.218 -1.390 1.768
C 2.278 -1.925 1.871
C -1.657 0.792 -1.687
H -2.651 1.215 -1.683
H -1.725 1.736 2.623
N 0.852 -0.385 -1.616
H 1.820 -1.672 2.824
O 1.399 -1.580 0.791
H -1.493 0.573 -3.820

Harmonic vibrations (cm^-1): 41, 49, 92, 122, 156, 163, 231, 258, 308, 326, 373, 404, 416, 440, 510, 576, 621, 658, 674, 757, 767, 786, 825, 846, 864, 984, 1006, 1017, 1073, 1102, 1136, 1162, 1175, 1184, 1225, 1255, 1279, 1350, 1402, 1461, 1484, 1492, 1498, 1505, 1608, 1632, 1643, 1744, 1765, 3070, 3155, 3182, 3190, 3208, 3221, 3542, 3705
Zero-point energy: 99.7 kcal/mol
Entropy at 298.15 K (vibrations below 60 cm^-1 counted as 60): 450.1 J/(mol K)
Rotational constants (GHz): 1.070, 0.735, 0.476